Calculated conformers (gas phase, atoms numbered as in the SMILES, hydrogens last, from a machine-learned potential, ±0.1 kcal/mol):

**CN[C@@H]1S[C@@H](Cl)[C@@H](C(F)F)[C@@H]1C**

conformer: shape | energy above the lowest (kcal/mol)
1: C1-N2-C3-S4 -64°; C5-C7-C8-F9 -168° | 0.00
2: C1-N2-C3-S4 54°; C5-C7-C8-F9 -52° | 1.57
3: C1-N2-C3-S4 -139°; C5-C7-C8-F9 -168° | 1.97
4: C1-N2-C3-S4 -67°; C5-C7-C8-F9 -152° | 2.90
5: C1-N2-C3-S4 66°; C5-C7-C8-F9 -53° | 3.43

**CN[C@@H]1S[C@@H](Cl)[C@H](C(F)F)[C@H]1C**

1: C1-N2-C3-S4 -65°; C5-C7-C8-F9 -73° | 0.00
2: C1-N2-C3-S4 -66°; C5-C7-C8-F9 -62° | 1.46
3: C1-N2-C3-S4 -161°; C5-C7-C8-F9 64° | 1.80
4: C1-N2-C3-S4 -65°; C5-C7-C8-F9 -53° | 2.20
5: C1-N2-C3-S4 56°; C5-C7-C8-F9 -62° | 2.85

**CN[C@@H]1S[C@H](Cl)[C@@H](C(F)F)[C@H]1C**

1: C1-N2-C3-S4 -64°; C5-C7-C8-F9 65° | 0.00
2: C1-N2-C3-S4 56°; C5-C7-C8-F9 -168° | 0.16
3: C1-N2-C3-S4 -64°; C5-C7-C8-F9 55° | 0.58
4: C1-N2-C3-S4 56°; C5-C7-C8-F9 -53° | 1.15
5: C1-N2-C3-S4 -157°; C5-C7-C8-F9 56° | 1.49

**O=C(O)[C@@H](O)C(=O)CCc1ccccc1**

1: O1-C2-O3-H16 -177°; O1-C2-C4-O5 173°; C2-C4-O5-H18 123°; C2-C4-C6-O7 -120°; C4-C6-C8-C9 101°; hydrogen bond O3-H···O5 1.89 Å; hydrogen bond O5-H···O7 1.92 Å | 0.00
2: O1-C2-O3-H16 -178°; O1-C2-C4-O5 174°; C2-C4-O5-H18 125°; C2-C4-C6-O7 -123°; C4-C6-C8-C9 140°; hydrogen bond O3-H···O5 1.90 Å; hydrogen bond O5-H···O7 1.93 Å | 0.61
3: O1-C2-O3-H16 -178°; O1-C2-C4-O5 175°; C2-C4-O5-H18 123°; C2-C4-C6-O7 -120°; C4-C6-C8-C9 48°; hydrogen bond O3-H···O5 1.89 Å; hydrogen bond O5-H···O7 1.91 Å | 0.81
4: O1-C2-O3-H16 -178°; O1-C2-C4-O5 175°; C2-C4-O5-H18 120°; C2-C4-C6-O7 -116°; C4-C6-C8-C9 -175°; hydrogen bond O3-H···O5 1.89 Å; hydrogen bond O5-H···O7 1.92 Å | 1.03
5: O1-C2-O3-H16 -170°; O1-C2-C4-O5 9°; C2-C4-O5-H18 -10°; C2-C4-C6-O7 55°; C4-C6-C8-C9 73°; hydrogen bond O3-H···O7 1.83 Å; hydrogen bond O5-H···O1 2.01 Å | 1.64

**O=S(=O)(Nc1ccccn1)c1cccc2scnc12**

1: O1-S2-N4-C5 -174°; S2-N4-C5-C6 -48°; O1-S2-C11-C12 -119° | 0.00
2: O1-S2-N4-C5 55°; S2-N4-C5-C6 -50°; O1-S2-C11-C12 12° | 0.01
3: O1-S2-N4-C5 -173°; S2-N4-C5-C6 -43°; O1-S2-C11-C12 -118° | 0.02
4: O1-S2-N4-C5 41°; S2-N4-C5-C6 -54°; O1-S2-C11-C12 130° | 2.71
5: O1-S2-N4-C5 165°; S2-N4-C5-C6 -166°; O1-S2-C11-C12 119° | 3.39

**Brc1ccccc1/C=N/[C@@H]1CCC[C@@H]2O[C@@H]21**

1: C6-C7-C8-N9 3°; C8-N9-C10-C11 -116° | 0.00
2: C6-C7-C8-N9 5°; C8-N9-C10-C11 110° | 0.23
3: C6-C7-C8-N9 7°; C8-N9-C10-C11 -124° | 1.27
4: C6-C7-C8-N9 1°; C8-N9-C10-C11 -113° | 3.54
5: C6-C7-C8-N9 161°; C8-N9-C10-C11 111° | 4.06